**Car of single atoms of H, O and Si, Si4H18O4, calculated**

Start (Å):
H (-4.51, -0.04, -0.04); H (-3.13, -0.06, 0.04); H (-1.88, -0.00, 0.09); H (-0.48, -0.03, -0.14); H (0.84, -0.10, -0.02); H (2.14, -0.10, -0.10); H (3.49, -0.03, -0.05); H (4.53, 0.23, -0.01); H (4.56, 1.69, 0.01); H (3.48, 1.90, 0.08); H (2.24, 1.96, 0.01); H (1.59, 3.21, 0.02); H (0.54, 3.66, -0.05); H (-0.82, 3.59, 0.04); H (-1.98, 3.39, -0.02); H (-2.50, 2.07, -0.00); H (-3.74, 1.73, 0.06); H (-4.66, 1.32, 0.08); Si (-1.39, -1.33, -0.07); Si (-4.15, -1.28, -0.01); Si (-3.45, -2.49, -0.03); Si (-2.14, -2.58, -0.08); O (4.09, -1.44, 0.12); O (1.43, -1.32, -0.03); O (2.21, -2.47, 0.03); O (3.27, -2.49, 0.01)

Relaxed: Si4H4O2, 7 H2 (hydrogen) and O2 (oxygen)
Energy released: 1783 kcal/mol, ±2%

Relaxed positions (Å):
H (-5.39, -1.18, -0.76); H (-3.40, -0.35, 0.33); H (-1.14, -0.72, 1.29); H (0.99, 1.65, -0.51); H (0.79, 1.85, 0.18); H (3.88, 2.26, 0.10); H (3.26, -0.90, -0.44); H (3.93, -0.59, -0.53); H (4.94, 5.81, 0.60); H (4.21, 5.83, 0.51); H (4.10, 2.97, 0.17); H (1.74, 4.56, 0.01); H (1.41, 5.21, 0.14); H (-1.91, 2.18, 0.39); H (-2.40, 2.06, 0.94); H (-1.32, -0.66, -1.11); H (-4.82, 2.10, -0.69); H (-5.55, 2.01, -0.60); Si (-0.54, -1.22, 0.03); Si (-4.12, -1.57, -0.10); Si (-3.75, -3.63, 0.67); Si (-1.44, -3.59, 0.09); O (3.19, -3.76, -0.04); O (0.93, -1.66, -0.11); O (-0.68, -4.86, -0.24); O (2.71, -4.82, -0.36)

**Ladder of single atoms of Mg and O, Mg8O9**

Start (Å):
O 0.03 -0.01 0.01
Mg -0.03 2.12 0.02
O -0.04 4.14 0.09
Mg -0.04 6.14 0.01
O -0.03 8.06 0.04
Mg 0.04 10.11 -0.01
O -0.07 12.17 0.01
Mg 4.33 0.04 0.05
O 4.29 2.01 -0.01
Mg 4.28 4.11 -0.05
O 4.13 6.06 0.09
Mg 4.23 8.15 -0.16
O 4.28 10.24 -0.01
Mg 4.38 12.15 0.02
O 2.17 2.30 0.06
Mg 2.12 6.42 -0.03
O 2.06 10.44 -0.08

Relaxed: Mg8O9
Energy released: 542 kcal/mol, ±2%

Relaxed positions (Å):
O 1.21 1.41 -0.11
Mg 0.27 2.98 0.03
O -1.20 4.10 -0.21
Mg -0.24 5.59 0.10
O 0.50 7.38 0.41
Mg 0.56 9.13 -0.12
O 1.72 10.60 0.26
Mg 3.00 1.48 -0.19
O 4.30 2.74 -0.07
Mg 3.48 4.32 0.28
O 3.95 6.23 0.60
Mg 5.00 7.61 0.06
O 4.89 9.33 -0.41
Mg 3.41 10.34 -0.63
O 1.55 4.71 0.47
Mg 2.10 6.47 0.87
O 1.61 10.21 -1.29

**Pair of linked rings of single atoms of H and Li, H11Li13**

Start (Å):
Li 3.05 -0.08 -0.02
Li 2.40 1.33 -0.03
Li 1.29 2.25 0.03
Li -0.02 2.81 0.07
H -1.46 2.51 -0.06
Li -2.31 1.32 0.05
Li -2.64 -0.05 0.03
H -2.44 -1.33 0.03
H -1.45 -2.50 0.03
Li -0.08 -2.79 0.01
H 1.32 -2.33 0.03
Li 2.35 -1.48 -0.01
H 5.67 0.05 -0.01
H 5.21 -0.00 1.39
Li 4.21 0.10 2.38
H 2.83 -0.00 2.66
H 1.46 -0.01 2.48
H 0.55 -0.06 1.36
Li 0.23 0.16 -0.05
Li 0.59 0.03 -1.37
H 1.36 0.00 -2.39
Li 2.86 0.04 -2.79
Li 4.24 -0.08 -2.44
H 5.19 -0.00 -1.44

Relaxed: H5Li9, H2Li4 and 2 H2
Energy released: 719 kcal/mol, ±2%

Relaxed positions (Å):
Li 4.39 -1.43 0.70
Li 2.04 0.02 0.99
Li 1.15 2.82 -0.27
Li -1.63 4.00 0.34
H -3.33 3.98 0.48
Li -3.60 2.30 0.33
Li -2.72 -0.55 -0.24
H -0.44 -3.96 1.04
H -0.89 -3.60 1.53
Li 0.15 -1.95 0.49
H 1.70 -2.62 -0.09
Li 1.99 -1.82 -1.64
H 7.42 -0.58 -1.87
H 5.80 -0.48 0.09
Li 4.65 0.87 0.58
H 3.66 -0.17 1.63
H -0.49 1.01 2.77
H -1.13 1.44 2.78
Li -0.81 1.00 0.95
Li -0.06 0.24 -1.58
H 1.24 -0.46 -2.57
Li 2.59 0.69 -2.29
Li 5.40 -0.41 -1.62
H 7.32 -0.44 -2.60

Heated to 2200 K, 1.5 ps at each temperature: H5Li13 and 3 H2

**Stick-man of single atoms of C and N, C11N8**

Start (Å):
C (1.45, 0.00, 0.01); C (0.61, 1.31, 0.00); C (-0.75, 1.29, 0.06); C (-1.49, 0.01, 0.07); C (-0.72, -1.31, 0.03); C (0.81, -1.34, 0.04); N (-0.03, -4.39, -0.00); N (0.03, -5.87, -0.00); C (-3.33, -0.08, 0.10); C (-2.35, -0.92, 0.01); C (0.94, -2.27, 0.14); C (2.21, -1.50, -0.04); C (3.31, -0.81, 0.01); N (-2.35, -9.69, 0.09); N (-1.64, -8.59, -0.05); N (-1.10, -7.50, -0.04); N (1.15, -7.51, -0.06); N (1.72, -8.67, -0.09); N (2.37, -9.58, 0.12)

Relaxed: C11, N6 and N2 (nitrogen)
Energy released: 3383 kJ/mol, ±2%

Relaxed positions (Å):
C (3.05, -2.19, 1.25); C (1.93, -1.45, 1.15); C (0.69, -1.41, 1.14); C (-0.54, -2.00, 1.22); C (-0.28, -4.50, 1.62); C (0.77, -5.12, 1.71); N (-2.26, -2.08, -2.54); N (-1.63, -1.25, -2.20); C (-1.93, -2.30, 1.22); C (-0.94, -3.30, 1.41); C (2.11, -5.26, 1.75); C (3.12, -4.56, 1.61); C (3.57, -3.30, 1.42); N (-3.82, -5.23, -1.87); N (-2.73, -5.06, -1.62); N (-1.58, -4.86, -1.18); N (-0.65, -4.92, -2.27); N (0.45, -4.50, -1.85); N (1.49, -4.14, -1.58)

Heated to 2200 K, 1.5 ps at each temperature: C11 and 4 N2